## Conformers (calculated, gas phase, atoms numbered as in the SMILES, hydrogens last, ±0.1 kcal/mol)

### C=C[C@H](N/C=C\C(C)(C)C)C1CC1

conformer: shape | energy above the lowest (kcal/mol)
1: C1-C2-C3-N4 -123°; C2-C3-N4-C5 67°; C3-N4-C5-C6 150°; C5-C6-C7-C8 179°; C2-C3-C11-C12 -87° | 0.00
2: C1-C2-C3-N4 -124°; C2-C3-N4-C5 68°; C3-N4-C5-C6 151°; C5-C6-C7-C8 -97°; C2-C3-C11-C12 -87° | 1.12
3: C1-C2-C3-N4 -8°; C2-C3-N4-C5 150°; C3-N4-C5-C6 161°; C5-C6-C7-C8 -64°; C2-C3-C11-C12 152° | 1.27
4: C1-C2-C3-N4 -114°; C2-C3-N4-C5 76°; C3-N4-C5-C6 -149°; C5-C6-C7-C8 63°; C2-C3-C11-C12 165° | 1.60
5: C1-C2-C3-N4 5°; C2-C3-N4-C5 -72°; C3-N4-C5-C6 159°; C5-C6-C7-C8 178°; C2-C3-C11-C12 33° | 2.43

### C=C[C@H](N/C=C\C(C)(C)C)N(C)C

1: C1-C2-C3-N4 -14°; C2-C3-N4-C5 150°; C3-N4-C5-C6 163°; C5-C6-C7-C8 179°; C2-C3-N11-C12 -169° | 0.00
2: C1-C2-C3-N4 -10°; C2-C3-N4-C5 85°; C3-N4-C5-C6 -154°; C5-C6-C7-C8 -122°; C2-C3-N11-C12 -167° | 0.80
3: C1-C2-C3-N4 -111°; C2-C3-N4-C5 -63°; C3-N4-C5-C6 153°; C5-C6-C7-C8 178°; C2-C3-N11-C12 -54° | 1.33
4: C1-C2-C3-N4 149°; C2-C3-N4-C5 -51°; C3-N4-C5-C6 -160°; C5-C6-C7-C8 -179°; C2-C3-N11-C12 73° | 1.63
5: C1-C2-C3-N4 -19°; C2-C3-N4-C5 -62°; C3-N4-C5-C6 -160°; C5-C6-C7-C8 -179°; C2-C3-N11-C12 63° | 1.69

### C=C[C@H](N/C=C/C(C)(C)C)[S@@](C)=O

1: C1-C2-C3-N4 -156°; C2-C3-N4-C5 78°; C3-N4-C5-C6 -15°; C5-C6-C7-C8 -2°; C2-C3-S11-C12 54°; hydrogen bond N4-H···O13 2.13 Å | 0.00
2: C1-C2-C3-N4 -145°; C2-C3-N4-C5 71°; C3-N4-C5-C6 139°; C5-C6-C7-C8 124°; C2-C3-S11-C12 56°; hydrogen bond N4-H···O13 2.20 Å | 1.21
3: C1-C2-C3-N4 -125°; C2-C3-N4-C5 170°; C3-N4-C5-C6 -16°; C5-C6-C7-C8 -122°; C2-C3-S11-C12 -55° | 1.74
4: C1-C2-C3-N4 -15°; C2-C3-N4-C5 126°; C3-N4-C5-C6 14°; C5-C6-C7-C8 0°; C2-C3-S11-C12 -167° | 2.12
5: C1-C2-C3-N4 15°; C2-C3-N4-C5 163°; C3-N4-C5-C6 -149°; C5-C6-C7-C8 -3°; C2-C3-S11-C12 78° | 3.27

### C=C[C@H](N/C=C\C(C)(C)C)[S@](C)=O

1: C1-C2-C3-N4 -124°; C2-C3-N4-C5 60°; C3-N4-C5-C6 -151°; C5-C6-C7-C8 -60°; C2-C3-S11-C12 -170°; hydrogen bond N4-H···O13 2.22 Å | 0.00
2: C1-C2-C3-N4 -133°; C2-C3-N4-C5 67°; C3-N4-C5-C6 148°; C5-C6-C7-C8 117°; C2-C3-S11-C12 -80°; hydrogen bond N4-H···O13 2.23 Å | 0.15
3: C1-C2-C3-N4 -118°; C2-C3-N4-C5 -39°; C3-N4-C5-C6 -150°; C5-C6-C7-C8 -177°; C2-C3-S11-C12 -73° | 0.19
4: C1-C2-C3-N4 23°; C2-C3-N4-C5 70°; C3-N4-C5-C6 147°; C5-C6-C7-C8 -64°; C2-C3-S11-C12 -72°; hydrogen bond N4-H···O13 2.29 Å | 0.50
5: C1-C2-C3-N4 2°; C2-C3-N4-C5 161°; C3-N4-C5-C6 -157°; C5-C6-C7-C8 -58°; C2-C3-S11-C12 58° | 1.24

### C=C[C@H](N/C=C\C(C)(C)C)SC

1: C1-C2-C3-N4 -2°; C2-C3-N4-C5 172°; C3-N4-C5-C6 160°; C5-C6-C7-C8 -62°; C2-C3-S11-C12 68° | 0.00
2: C1-C2-C3-N4 17°; C2-C3-N4-C5 173°; C3-N4-C5-C6 -155°; C5-C6-C7-C8 19°; C2-C3-S11-C12 67° | 0.99
3: C1-C2-C3-N4 -118°; C2-C3-N4-C5 68°; C3-N4-C5-C6 -153°; C5-C6-C7-C8 -179°; C2-C3-S11-C12 -175° | 1.31
4: C1-C2-C3-N4 -1°; C2-C3-N4-C5 -64°; C3-N4-C5-C6 160°; C5-C6-C7-C8 178°; C2-C3-S11-C12 -172° | 1.38
5: C1-C2-C3-N4 -130°; C2-C3-N4-C5 165°; C3-N4-C5-C6 -156°; C5-C6-C7-C8 -58°; C2-C3-S11-C12 -74° | 1.64

### C=C[C@H](N/C=C/C(C)(C)C)c1ccc(OC)cc1

1: C1-C2-C3-N4 6°; C2-C3-N4-C5 84°; C3-N4-C5-C6 -19°; C5-C6-C7-C8 -2°; C2-C3-C11-C12 -133° | 0.00
2: C1-C2-C3-N4 5°; C2-C3-N4-C5 85°; C3-N4-C5-C6 -19°; C5-C6-C7-C8 117°; C2-C3-C11-C12 42° | 0.04
3: C1-C2-C3-N4 14°; C2-C3-N4-C5 166°; C3-N4-C5-C6 14°; C5-C6-C7-C8 125°; C2-C3-C11-C12 -92° | 0.71
4: C1-C2-C3-N4 -118°; C2-C3-N4-C5 176°; C3-N4-C5-C6 -142°; C5-C6-C7-C8 -125°; C2-C3-C11-C12 -102° | 0.78
5: C1-C2-C3-N4 -8°; C2-C3-N4-C5 173°; C3-N4-C5-C6 -18°; C5-C6-C7-C8 120°; C2-C3-C11-C12 -115° | 1.20